**Calculated electron affinities of radicals (isolated molecules, 298.15 K, ±3 kJ/mol)**

radical: anion | electron affinity (kJ/mol)
- [O]c1cccc2cc(Cc3ccccc3)[nH]c12: [O-]c1cccc2cc(Cc3ccccc3)[nH]c12 | 204
- [O]c1cccc2cc(C(F)(F)F)[nH]c12: [O-]c1cccc2cc(C(F)(F)F)[nH]c12 | 237
- Oc1cccc2c1[N]C(Cc1ccccc1)=C2: Oc1cccc2cc(Cc3ccccc3)[n-]c12 | 254
- Oc1cccc2c1[N]C(C(F)(F)F)=C2: Oc1cccc2cc(C(F)(F)F)[n-]c12 | 295